**Conformers, calculated (gas phase, atoms numbered as in the SMILES, hydrogens last, ±0.4 kJ/mol)**

**C=CCS/C=C/F**

| conformer | shape | ΔE (kJ/mol) |
| --- | --- | --- |
| 1 | C1-C2-C3-S4 113°; C2-C3-S4-C5 -64°; C3-S4-C5-C6 -125° | 0.0 |
| 2 | C1-C2-C3-S4 118°; C2-C3-S4-C5 73°; C3-S4-C5-C6 -122° | 4.9 |
| 3 | C1-C2-C3-S4 -6°; C2-C3-S4-C5 -71°; C3-S4-C5-C6 -121° | 6.2 |
| 4 | C1-C2-C3-S4 113°; C2-C3-S4-C5 172°; C3-S4-C5-C6 -119° | 6.8 |
| 5 | C1-C2-C3-S4 0°; C2-C3-S4-C5 -180°; C3-S4-C5-C6 180° | 18.9 |

**C=CCS/C=C\F**

| conformer | shape | ΔE (kJ/mol) |
| --- | --- | --- |
| 1 | C1-C2-C3-S4 117°; C2-C3-S4-C5 -63°; C3-S4-C5-C6 -161° | 0.0 |
| 2 | C1-C2-C3-S4 -116°; C2-C3-S4-C5 60°; C3-S4-C5-C6 40° | 1.9 |
| 3 | C1-C2-C3-S4 4°; C2-C3-S4-C5 70°; C3-S4-C5-C6 177° | 5.5 |
| 4 | C1-C2-C3-S4 -119°; C2-C3-S4-C5 -73°; C3-S4-C5-C6 156° | 6.7 |
| 5 | C1-C2-C3-S4 113°; C2-C3-S4-C5 168°; C3-S4-C5-C6 -177° | 7.7 |

**C=CCS/C=C/N**

| conformer | shape | ΔE (kJ/mol) |
| --- | --- | --- |
| 1 | C1-C2-C3-S4 -113°; C2-C3-S4-C5 64°; C3-S4-C5-C6 110°; C5-C6-N7-H15 -18° | 0.0 |
| 2 | C1-C2-C3-S4 -108°; C2-C3-S4-C5 71°; C3-S4-C5-C6 -99°; C5-C6-N7-H15 18° | 0.1 |
| 3 | C1-C2-C3-S4 -120°; C2-C3-S4-C5 -72°; C3-S4-C5-C6 109°; C5-C6-N7-H15 -153° | 4.0 |
| 4 | C1-C2-C3-S4 118°; C2-C3-S4-C5 68°; C3-S4-C5-C6 111°; C5-C6-N7-H15 18° | 6.7 |
| 5 | C1-C2-C3-S4 8°; C2-C3-S4-C5 75°; C3-S4-C5-C6 -121°; C5-C6-N7-H15 -151° | 7.3 |

**C=CCS/C=C\N**

| conformer | shape | ΔE (kJ/mol) |
| --- | --- | --- |
| 1 | C1-C2-C3-S4 114°; C2-C3-S4-C5 -65°; C3-S4-C5-C6 -123°; C5-C6-N7-H15 17° | 0.0 |
| 2 | C1-C2-C3-S4 -118°; C2-C3-S4-C5 -70°; C3-S4-C5-C6 97°; C5-C6-N7-H15 16° | 1.2 |
| 3 | C1-C2-C3-S4 119°; C2-C3-S4-C5 70°; C3-S4-C5-C6 80°; C5-C6-N7-H15 155° | 3.6 |
| 4 | C1-C2-C3-S4 -112°; C2-C3-S4-C5 -166°; C3-S4-C5-C6 80°; C5-C6-N7-H15 20° | 4.1 |
| 5 | C1-C2-C3-S4 -1°; C2-C3-S4-C5 -174°; C3-S4-C5-C6 80°; C5-C6-N7-H15 20° | 7.8 |

**C=CCS/C=C\O**

| conformer | shape | ΔE (kJ/mol) |
| --- | --- | --- |
| 1 | C1-C2-C3-S4 109°; C2-C3-S4-C5 -66°; C3-S4-C5-C6 101°; C5-C6-O7-H15 0° | 0.0 |
| 2 | C1-C2-C3-S4 112°; C2-C3-S4-C5 -65°; C3-S4-C5-C6 -107°; C5-C6-O7-H15 0° | 1.1 |
| 3 | C1-C2-C3-S4 116°; C2-C3-S4-C5 70°; C3-S4-C5-C6 -101°; C5-C6-O7-H15 0° | 2.7 |
| 4 | C1-C2-C3-S4 6°; C2-C3-S4-C5 73°; C3-S4-C5-C6 106°; C5-C6-O7-H15 0° | 6.9 |

**C=CCS/C=C/OC(F)(F)F**

| conformer | shape | ΔE (kJ/mol) |
| --- | --- | --- |
| 1 | C1-C2-C3-S4 114°; C2-C3-S4-C5 -63°; C3-S4-C5-C6 -129°; C5-C6-O7-C8 -166°; C6-O7-C8-F9 179° | 0.0 |
| 2 | C1-C2-C3-S4 114°; C2-C3-S4-C5 -64°; C3-S4-C5-C6 -128°; C5-C6-O7-C8 176°; C6-O7-C8-F9 60° | 0.3 |
| 3 | C1-C2-C3-S4 -118°; C2-C3-S4-C5 -72°; C3-S4-C5-C6 125°; C5-C6-O7-C8 173°; C6-O7-C8-F9 61° | 5.0 |
| 4 | C1-C2-C3-S4 -111°; C2-C3-S4-C5 68°; C3-S4-C5-C6 -116°; C5-C6-O7-C8 -5°; C6-O7-C8-F9 63° | 5.1 |